**Calculated conformers (gas phase, atoms numbered as in the SMILES, hydrogens last, machine-learned potential, ±0.1 kcal/mol)**

CN(C)[C@@H]1C=C1C(N)=O

conformer  shape                                                 relative energy (kcal/mol)
1          C1-N2-C4-C5 28°; C5-C6-C7-N8 -168°; C6-C7-N8-H18 2°   0.00
2          C1-N2-C4-C5 -92°; C5-C6-C7-N8 2°; C6-C7-N8-H18 -12°   0.44
3          C1-N2-C4-C5 156°; C5-C6-C7-N8 46°; C6-C7-N8-H18 0°    0.92
4          C1-N2-C4-C5 148°; C5-C6-C7-N8 173°; C6-C7-N8-H18 -9°  0.94

O/N=C/c1ncco1

conformer  shape                                 relative energy (kcal/mol)
1          H9-O1-N2-C3 -180°; N2-C3-C4-N5 -180°  0.00
2          H9-O1-N2-C3 180°; N2-C3-C4-N5 -1°     1.93

COC(=O)N1CC[C@@H](C(C)(C)C)C1

conformer  shape                                                relative energy (kcal/mol)
1          C1-O2-C3-O4 1°; O2-C3-N5-C6 -4°; C7-C8-C9-C10 177°   0.00
2          C1-O2-C3-O4 0°; O2-C3-N5-C6 -178°; C7-C8-C9-C10 55°  0.01
3          C1-O2-C3-O4 -1°; O2-C3-N5-C6 0°; C7-C8-C9-C10 60°    1.40

C=C(CC(C)=O)[C@@H]1CO1

conformer  shape                                                 relative energy (kcal/mol)
1          C1-C2-C3-C4 -113°; C2-C3-C4-C5 84°; C1-C2-C7-C8 71°   0.00
2          C1-C2-C3-C4 106°; C2-C3-C4-C5 -88°; C1-C2-C7-C8 70°   0.06
3          C1-C2-C3-C4 113°; C2-C3-C4-C5 -174°; C1-C2-C7-C8 75°  0.64
4          C1-C2-C3-C4 114°; C2-C3-C4-C5 -49°; C1-C2-C7-C8 -37°  1.61

C#CCNC(=O)CN(C)C

conformer  shape                                                                   relative energy (kcal/mol)
1          C2-C3-N4-C5 102°; C3-N4-C5-O6 11°; N4-C5-C7-N8 29°; C5-C7-N8-C9 74°     0.00
2          C2-C3-N4-C5 -165°; C3-N4-C5-O6 1°; N4-C5-C7-N8 26°; C5-C7-N8-C9 77°     0.33
3          C2-C3-N4-C5 169°; C3-N4-C5-O6 1°; N4-C5-C7-N8 111°; C5-C7-N8-C9 69°     4.53
4          C2-C3-N4-C5 156°; C3-N4-C5-O6 1°; N4-C5-C7-N8 110°; C5-C7-N8-C9 69°     4.58
5          C2-C3-N4-C5 -76°; C3-N4-C5-O6 165°; N4-C5-C7-N8 -59°; C5-C7-N8-C9 -64°  4.67

CCCCc1cccc(C(C)C)c1

conformer  shape                                                                      relative energy (kcal/mol)
1          C1-C2-C3-C4 179°; C2-C3-C4-C5 64°; C3-C4-C5-C6 75°; C8-C9-C10-C11 119°     0.00
2          C1-C2-C3-C4 -179°; C2-C3-C4-C5 -63°; C3-C4-C5-C6 105°; C8-C9-C10-C11 120°  0.08
3          C1-C2-C3-C4 180°; C2-C3-C4-C5 180°; C3-C4-C5-C6 88°; C8-C9-C10-C11 -117°   0.11
4          C1-C2-C3-C4 179°; C2-C3-C4-C5 64°; C3-C4-C5-C6 75°; C8-C9-C10-C11 63°      0.11
5          C1-C2-C3-C4 -180°; C2-C3-C4-C5 180°; C3-C4-C5-C6 -90°; C8-C9-C10-C11 62°   0.13